## Bond lengths and angles of O=C(N[C@@H]1CC[C@@H]2CSCC[C@H]2N1)c1nnnc2ccccc12 (computed, isolated molecules, atoms numbered as in the SMILES, hydrogens last)

bond,length (Å)
O1=C2,1.226
C2-N3,1.340
N3-C4,1.469
C4-C5,1.520
C5-C6,1.526
C6-C7,1.528
C7-C8,1.522
C8-S9,1.805
S9-C10,1.806
C10-C11,1.520
C11-C12,1.521
C12-N13,1.458
C2-C14,1.516
C14:N15,1.314
N15:N16,1.361
N16:N17,1.284
N17:C18,1.369
C18:C19,1.411
C19:C20,1.370
C20:C21,1.413
C21:C22,1.373
C22:C23,1.416
N13-C4,1.445
C23:C14,1.418
C12-C7,1.528
C23:C18,1.407
N3-H24,1.009
C4-H25,1.089
C5-H26,1.091
C5-H27,1.090
C6-H28,1.091
C6-H29,1.096
C7-H30,1.094
C8-H31,1.093
C8-H32,1.090
C10-H33,1.089
C10-H34,1.092
C11-H35,1.094
C11-H36,1.091
C12-H37,1.105
N13-H38,1.013
C19-H39,1.080
C20-H40,1.081
C21-H41,1.081
C22-H42,1.077

angle,value (degrees)
O1-C2-N3,124.0
O1-C2-C14,121.9
N3-C2-C14,114.1
C2-N3-C4,121.1
N3-C4-C5,108.6
N3-C4-N13,113.7
C5-C4-N13,109.6
C4-C5-C6,111.1
C5-C6-C7,111.3
C6-C7-C8,110.4
C6-C7-C12,109.8
C8-C7-C12,111.3
C7-C8-S9,113.2
C8-S9-C10,97.4